# Calculated deprotonation enthalpies of CC(C)(C)CNS(=O)(=O)c1cccc(Br)c1 (isolated molecules, 298.15 K, machine-learned potential, ±3 kJ/mol)

ion formed,atom,deprotonation enthalpy (kJ/mol)
CC(C)(C)C[N-]S(=O)(=O)c1cccc(Br)c1,N,1411